# Calculated conformers (isolated molecules, atoms numbered as in the SMILES, hydrogens last, machine-learned potential, ±0.1 kcal/mol)

## O/C=C/[C@@H]1CC[C@@H](CCO)[C@H](C(F)F)[C@H]1/C=C\n1cccc1

conformer: shape | relative energy (kcal/mol)
1: H23-O1-C2-C3 9°; C2-C3-C4-C5 -115°; C6-C7-C8-C9 72°; C7-C8-C9-O10 -171°; C8-C9-O10-H36 -60°; C3 on C4 equatorial; C8 on C7 equatorial; C12 on C11 equatorial; C16 on C15 equatorial | 0.00
2: H23-O1-C2-C3 -177°; C2-C3-C4-C5 7°; C6-C7-C8-C9 -56°; C7-C8-C9-O10 -53°; C8-C9-O10-H36 -59°; C3 on C4 equatorial; C8 on C7 equatorial; C12 on C11 equatorial; C16 on C15 equatorial | 1.67
3: H23-O1-C2-C3 0°; C2-C3-C4-C5 9°; C6-C7-C8-C9 72°; C7-C8-C9-O10 -67°; C8-C9-O10-H36 -63°; C3 on C4 equatorial; C8 on C7 equatorial; C12 on C11 equatorial; C16 on C15 equatorial | 3.58
4: H23-O1-C2-C3 180°; C2-C3-C4-C5 6°; C6-C7-C8-C9 -57°; C7-C8-C9-O10 -55°; C8-C9-O10-H36 -175°; C3 on C4 equatorial; C8 on C7 equatorial; C12 on C11 equatorial; C16 on C15 equatorial | 4.90

## O/C=C/N[C@@H](F)[C@H]1CCCNC1

1: H13-O1-C2-C3 160°; C2-C3-N4-C5 -8°; C3-N4-C5-F6 65°; N4-C5-C7-C8 62°; C5 on C7 equatorial | 0.00
2: H13-O1-C2-C3 159°; C2-C3-N4-C5 -9°; C3-N4-C5-F6 66°; N4-C5-C7-C8 -58°; C5 on C7 equatorial | 0.52
3: H13-O1-C2-C3 4°; C2-C3-N4-C5 13°; C3-N4-C5-F6 153°; N4-C5-C7-C8 174°; C5 on C7 equatorial | 5.06
4: H13-O1-C2-C3 -144°; C2-C3-N4-C5 15°; C3-N4-C5-F6 150°; N4-C5-C7-C8 173°; C5 on C7 equatorial | 5.49

## O/C=C\N[C@@H](F)[C@@H]1CCCNC1

1: H13-O1-C2-C3 1°; C2-C3-N4-C5 69°; C3-N4-C5-F6 84°; N4-C5-C7-C8 167°; C5 on C7 axial; hydrogen bond O1-H···N11 1.96 Å | 0.00
2: H13-O1-C2-C3 -1°; C2-C3-N4-C5 124°; C3-N4-C5-F6 56°; N4-C5-C7-C8 64°; C5 on C7 axial; hydrogen bond N4-H···N11 2.18 Å | 1.32
3: H13-O1-C2-C3 4°; C2-C3-N4-C5 39°; C3-N4-C5-F6 -76°; N4-C5-C7-C8 -180°; C5 on C7 equatorial | 2.82
4: H13-O1-C2-C3 168°; C2-C3-N4-C5 -151°; C3-N4-C5-F6 66°; N4-C5-C7-C8 -175°; C5 on C7 equatorial | 3.80
5: H13-O1-C2-C3 171°; C2-C3-N4-C5 -151°; C3-N4-C5-F6 66°; N4-C5-C7-C8 -60°; C5 on C7 equatorial | 4.22

## OCC#C[C@@H]1CCC[C@@H](B(O)O)N1

1: H14-O1-C2-C3 48°; C8-C9-B10-O11 151°; C9-B10-O11-H25 -2°; C9-B10-O12-H26 -176°; C4 on C5 equatorial; B10 on C9 axial; hydrogen bond O11-H···N13 2.20 Å | 0.00
2: H14-O1-C2-C3 -180°; C8-C9-B10-O11 -31°; C9-B10-O11-H25 -176°; C9-B10-O12-H26 -2°; C4 on C5 equatorial; B10 on C9 axial; hydrogen bond O12-H···N13 2.20 Å | 1.73
3: H14-O1-C2-C3 47°; C8-C9-B10-O11 -55°; C9-B10-O11-H25 1°; C9-B10-O12-H26 178°; C4 on C5 equatorial; B10 on C9 axial | 5.82
4: H14-O1-C2-C3 -42°; C8-C9-B10-O11 149°; C9-B10-O11-H25 177°; C9-B10-O12-H26 -175°; C4 on C5 equatorial; B10 on C9 axial | 6.70
5: H14-O1-C2-C3 -48°; C8-C9-B10-O11 132°; C9-B10-O11-H25 178°; C9-B10-O12-H26 -177°; C4 on C5 equatorial; B10 on C9 axial | 7.84

## OCC#C[C@@H]1CCC[C@H](B(O)O)N1

1: H14-O1-C2-C3 -49°; C8-C9-B10-O11 82°; C9-B10-O11-H25 4°; C9-B10-O12-H26 -1°; C4 on C5 equatorial; B10 on C9 equatorial; hydrogen bond O12-H···N13 2.25 Å | 0.00
2: H14-O1-C2-C3 -54°; C8-C9-B10-O11 82°; C9-B10-O11-H25 4°; C9-B10-O12-H26 -1°; C4 on C5 equatorial; B10 on C9 equatorial; hydrogen bond O12-H···N13 2.24 Å | 0.01
3: H14-O1-C2-C3 179°; C8-C9-B10-O11 81°; C9-B10-O11-H25 4°; C9-B10-O12-H26 0°; C4 on C5 equatorial; B10 on C9 equatorial; hydrogen bond O12-H···N13 2.23 Å | 1.46
4: H14-O1-C2-C3 -52°; C8-C9-B10-O11 180°; C9-B10-O11-H25 -177°; C9-B10-O12-H26 -8°; C4 on C5 axial; B10 on C9 axial | 1.71
5: H14-O1-C2-C3 45°; C8-C9-B10-O11 29°; C9-B10-O11-H25 177°; C9-B10-O12-H26 -180°; C4 on C5 equatorial; B10 on C9 equatorial | 3.01

## OCC#Cc1cc(O)on1

1: H11-O1-C2-C3 52°; C6-C7-O8-H15 180° | 0.00
2: H11-O1-C2-C3 -54°; C6-C7-O8-H15 0° | 1.42
3: H11-O1-C2-C3 180°; C6-C7-O8-H15 -180° | 1.51
4: H11-O1-C2-C3 -179°; C6-C7-O8-H15 1° | 2.89